# Geometry (calculated, isolated molecules, Å, at the energy minimum)

## O[C@@H]1N[C@@H]1Br, C2H4BrNO

Rotational constants (GHz): 7.204, 2.013, 1.712

9
O[C@@H]1N[C@@H]1Br C2H4BrNO
H 1.7010 0.3981 0.7721
H -0.9736 -1.6515 -0.0853
C -0.2608 0.7743 0.2646
Br -1.9624 0.5541 1.1133
O -0.3819 -1.4822 -0.8260
H -0.0810 1.8141 0.0380
N 0.8071 -0.0759 0.7510
C 0.2771 -0.3049 -0.5858
H 0.8743 -0.0260 -1.4421

## O[C@@H]1N[C@H]1Br, C2H4BrNO

Rotational constants (GHz): 11.774, 1.479, 1.394

9
O[C@@H]1N[C@H]1Br C2H4BrNO
C -0.3232 -0.4628 -0.6737
N 1.0096 -0.0986 -0.2143
H -0.3412 -0.2517 1.5087
H 1.5184 -0.8868 0.1660
H -0.6672 0.0116 -1.5792
O -0.3883 1.6290 0.7063
Br -0.8644 -2.2939 -0.5893
H 0.1965 2.0758 0.0876
C -0.1402 0.2773 0.5879

## C#C[C@@H]1CCC1=O, C6H6O

Rotational constants (GHz): 4.603, 2.253, 1.630

13
C#C[C@@H]1CCC1=O C6H6O
C 0.2084 0.4254 -0.4775
H -1.2629 -2.0607 0.6737
H -1.6963 -1.5608 -0.9749
H -1.9817 0.7480 -0.0790
C -1.0863 -1.3227 -0.1038
H -1.0069 0.3321 1.3476
C 2.1209 1.8409 0.6928
O 1.3067 -1.8362 -0.6677
H 0.0151 0.7629 -1.4983
C 1.2499 1.2158 0.1422
H 2.8930 2.3911 1.1698
C -1.1311 0.1784 0.2795
C 0.3713 -1.1142 -0.5044

## O=CN1CCO[C@@H]([N+](=O)[O-])C1, C5H8N2O4

Rotational constants (GHz): 1.504, 1.086, 0.778

19
O=CN1CCO[C@@H]([N+](=O)[O-])C1 C5H8N2O4
H 0.0797 -2.3364 0.7124
C -1.4631 -0.8662 0.4543
O -1.7682 0.2522 -0.3908
H -2.3288 -1.5180 0.3779
O 3.0355 -0.0309 0.2521
O 0.2674 2.9651 0.4431
H 1.3904 1.2292 -0.9372
C -0.2060 -1.5710 -0.0081
O -1.1066 1.7996 1.6537
C 2.0974 -0.7791 0.4116
N 0.8575 -0.5980 -0.1197
H -1.0770 1.8499 -1.3651
C -0.7467 1.1470 -0.6052
H -0.3762 -2.0484 -0.9777
H -1.3529 -0.5214 1.4807
C 0.5776 0.5113 -0.9974
H 2.1538 -1.6923 1.0225
N -0.5117 2.0454 0.6220
H 0.4777 0.1621 -2.0291

## CC(C)NNc1ccc(C(F)(F)F)cc1, C10H13F3N2

Rotational constants (GHz): 1.784, 0.216, 0.209

28
CC(C)NNc1ccc(C(F)(F)F)cc1 C10H13F3N2
N 1.0061 -0.6713 0.4345
H 2.4686 -2.3766 -0.7855
H 3.0897 -2.3211 -3.1906
H -1.6161 1.1270 3.6729
F -2.7927 3.9443 2.3915
F -4.2075 2.7931 1.2555
C -2.1258 1.7932 1.6975
H 1.6632 -0.8961 1.1688
C -1.8100 1.7152 0.3457
H 0.8795 -3.4072 -2.3331
C -0.3277 0.2758 2.1937
H 2.3111 -0.7438 -3.3586
C -3.2249 2.6921 2.1599
H 2.4118 0.1168 -0.7363
N 1.5816 -0.4598 -0.8293
H 3.7478 -0.9244 -2.3419
H -0.5091 0.8579 -1.1372
C 1.9240 -1.7246 -1.4830
C -0.0100 0.1905 0.8334
C -0.7600 0.9213 -0.0906
H -2.3897 2.2751 -0.3738
C -1.3767 1.0706 2.6212
C 2.8238 -1.4074 -2.6626
H 0.1446 -1.8332 -2.6784
C 0.6519 -2.4264 -1.9176
H -0.0221 -2.5551 -1.0731
H 0.2471 -0.2910 2.9147
F -3.7785 2.2653 3.3024

## CS(=O)(=O)CC(=O)NCN, C4H10N2O3S

Rotational constants (GHz): 2.194, 0.697, 0.659

20
CS(=O)(=O)CC(=O)NCN C4H10N2O3S
C -0.4929 0.6025 -2.2189
H 2.2387 -0.6313 2.2601
S -0.8996 1.7104 -0.9087
O 0.3257 2.2448 -0.3757
H 1.3626 -2.3806 0.0967
H 2.5601 -1.2614 -0.0255
H 0.2018 -0.1482 -1.8507
H -1.4054 0.1470 -2.5927
H -1.8363 1.3218 1.1527
C 1.4643 -1.1379 1.6905
O -1.0466 -1.6520 0.6506
N 2.0704 -1.8743 0.6112
C -0.6933 -0.4902 0.7737
H -0.0249 1.2109 -2.9891
C -1.6049 0.6455 0.3290
H -2.5226 0.2244 -0.0713
H 0.7810 0.8351 1.1753
O -1.9248 2.5997 -1.3591
H 0.9595 -1.8460 2.3416
N 0.4871 -0.1204 1.3105